Bond dissociation enthalpies, calculated (gas phase, 298.15 K, from a machine-learned potential, ±0.02 eV)

**NC(=O)C1CCN([N+](=O)[O-])C(=O)C1**

bond	radicals formed	bond dissociation enthalpy (eV)
C-N	[NH2] (amino radical) + O=[C]C1CCN([N+](=O)[O-])C(=O)C1	4.336
C-C	N[C]=O + O=C1C[CH]CCN1[N+](=O)[O-]	3.723
N-H	[NH]C(=O)C1CCN([N+](=O)[O-])C(=O)C1 + [H] (hydrogen atom)	4.886
C-H	NC(=O)[C]1CCN([N+](=O)[O-])C(=O)C1 + [H] (hydrogen atom)	4.050
C-H	NC(=O)C1[CH]CN([N+](=O)[O-])C(=O)C1 + [H] (hydrogen atom)	4.357
C-H	NC(=O)C1C[CH]N([N+](=O)[O-])C(=O)C1 + [H] (hydrogen atom)	4.127
C-H	NC(=O)C1[CH]C(=O)N([N+](=O)[O-])CC1 + [H] (hydrogen atom)	4.076
N-N	NC(=O)C1CC[N]C(=O)C1 + O=[N+][O-]	1.898

**CC(C)c1cncs1**

bond	radicals formed	bond dissociation enthalpy (eV)
C-C	[CH3] (methyl radical) + C[CH]c1cncs1	3.251
C-C	C[CH]C (isopropyl radical) + [c]1cncs1	4.665
C-H	[CH2]C(C)c1cncs1 + [H] (hydrogen atom)	4.425
C-H	C[C](C)c1cncs1 + [H] (hydrogen atom)	3.647
C-H	CC(C)c1[c]ncs1 + [H] (hydrogen atom)	4.961
C-H	CC(C)c1cn[c]s1 + [H] (hydrogen atom)	4.813

**CC(=O)N(C=O)COC(=O)C1(Cl)OC1SCN**

bond	radicals formed	bond dissociation enthalpy (eV)
C-C	[CH3] (methyl radical) + NCSC1OC1(Cl)C(=O)OCN([C]=O)C=O	3.900
C-N	C[C]=O (acetyl radical) + NCSC1OC1(Cl)C(=O)OC[N]C=O	4.424
C-N	CC(=O)[N]COC(=O)C1(Cl)OC1SCN + [CH]=O (formyl radical)	4.263
C-N	CC(=O)[N]C=O + [CH2]OC(=O)C1(Cl)OC1SCN	4.397
C-O	[CH2]N(C=O)C(C)=O + NCSC1OC1(Cl)C([O])=O	3.759
C-O	CC(=O)N(C=O)C[O] + NCSC1OC1(Cl)[C]=O	4.275
C-C	CC(=O)N(C=O)CO[C]=O + NCSC1O[C]1Cl	3.980
C-Cl	CC(=O)N(C=O)COC(=O)[C]1OC1SCN + [Cl] (chlorine atom)	3.625
C-S	CC(=O)N(C=O)COC(=O)C1(Cl)[CH]O1 + NC[S]	3.544
C-S	CC(=O)N(C=O)COC(=O)C1(Cl)OC1[S] + [CH2]N	3.075
C-N	[CH2]SC1OC1(Cl)C(=O)OCN(C=O)C(C)=O + [NH2] (amino radical)	3.643
C-H	[CH2]C(=O)N(C=O)COC(=O)C1(Cl)OC1SCN + [H] (hydrogen atom)	4.263
C-H	CC(=O)N([C]=O)COC(=O)C1(Cl)OC1SCN + [H] (hydrogen atom)	4.082
C-H	CC(=O)N([CH]OC(=O)C1(Cl)OC1SCN)C=O + [H] (hydrogen atom)	4.326
C-H	CC(=O)N(C=O)COC(=O)C1(Cl)O[C]1SCN + [H] (hydrogen atom)	4.248
C-H	CC(=O)N(C=O)COC(=O)C1(Cl)OC1S[CH]N + [H] (hydrogen atom)	3.849
N-H	CC(=O)N(C=O)COC(=O)C1(Cl)OC1SC[NH] + [H] (hydrogen atom)	4.500

**COc1c[nH]c2cc(C)ccc12**

bond	radicals formed	bond dissociation enthalpy (eV)
C-O	[CH3] (methyl radical) + Cc1ccc2c([O])c[nH]c2c1	2.321
C-O	C[O] (methoxy radical) + Cc1ccc2[c]c[nH]c2c1	4.534
C-C	COc1c[nH]c2c[c]ccc12 + [CH3] (methyl radical)	4.472
C-H	[CH2]Oc1c[nH]c2cc(C)ccc12 + [H] (hydrogen atom)	4.230
C-H	COc1[c][nH]c2cc(C)ccc12 + [H] (hydrogen atom)	4.942
N-H	COC1=C[N]c2cc(C)ccc21 + [H] (hydrogen atom)	3.631
C-H	COc1c[nH]c2[c]c(C)ccc12 + [H] (hydrogen atom)	4.925
C-H	[CH2]c1ccc2c(OC)c[nH]c2c1 + [H] (hydrogen atom)	3.839
C-H	COc1c[nH]c2cc(C)[c]cc12 + [H] (hydrogen atom)	4.901
C-H	COc1c[nH]c2cc(C)c[c]c12 + [H] (hydrogen atom)	4.931